Reaction energies, calculated (isolated molecules, 298.15 K, from a machine-learned potential, ±2 kJ/mol):

| reaction | type | heat of reaction (kJ/mol) |
| --- | --- | --- |
| NCCOCBr + N ⇌ NCCOCN + Br | exchange of bromine for amino | 7 |
| NCCOCBr + ClCl ⇌ NCCOC(Cl)Br + Cl | chlorination of a saturated carbon | -115 |
| NCCOCBr + C ⇌ CCOCBr + CN | exchange of groups with methane | 21 |
| NCCOCBr + ClCl ⇌ NCC(Cl)OCBr + Cl | chlorination of a saturated carbon | -138 |
| C#Cc1cc(C)on1 + [H][H] ⇌ C=Cc1cc(C)on1 | hydrogenation of the C#C bond to C=C | -187 |
| C#Cc1cc(C)on1 + ClCl ⇌ C#Cc1cc(CCl)on1 + Cl | chlorination of a saturated carbon | -99 |
| C#Cc1cc(C)on1 + O[N+](=O)[O-] ⇌ C#Cc1noc(C)c1[N+](=O)[O-] + O | nitration of the aromatic ring with nitric acid | -97 |
| C#Cc1cc(C)on1 + C ⇌ C#C + Cc1cc(C)on1 | exchange of groups with methane | 14 |
| C#CCCNC(=O)CN + C ⇌ C#C + CCCNC(=O)CN | exchange of groups with methane | 33 |
| C#CCCNC(=O)CN + [H][H] ⇌ C=CCCNC(=O)CN | hydrogenation of the C#C bond to C=C | -166 |
| C#CCCNC(=O)CN + C ⇌ C#CCC + CNC(=O)CN | exchange of groups with methane | 23 |
| C#CCCNC(=O)CN + ClCl ⇌ C#CCC(Cl)NC(=O)CN + Cl | chlorination of a saturated carbon | -127 |
| CNC(=O)CBr + ClCl ⇌ CNC(=O)C(Cl)Br + Cl | chlorination of a saturated carbon | -98 |
| CNC(=O)CBr + O ⇌ CN + O=C(O)CBr | hydrolysis of the C(=O)-N bond | 44 |
| CNC(=O)CBr + C ⇌ CBr + CNC(C)=O | exchange of groups with methane | 11 |
| CNC(=O)CBr + C ⇌ CCBr + CNC=O | exchange of groups with methane | 29 |